Ring cut from zinc oxide, Zn14O14, computed

Root-mean-square spreads of the atoms along three axes (Å): as cut 4.3 × 3.4 × 1.0, relaxed 5.3 × 4.4 × 1.0

Energy released: 21.6 eV, ±2%

As cut (Å):
Zn (-6.86, -2.32, -0.00); O (-5.67, -3.39, -1.15); O (-5.66, -1.14, 1.13); O (-5.68, 1.17, -1.13); Zn (-4.56, -4.54, -0.01); Zn (-4.57, -0.03, -0.02); Zn (-4.53, 2.26, -2.26); O (-3.42, -5.65, -1.16); O (-3.41, 3.38, -1.18); Zn (-2.25, -6.82, 0.02); Zn (-2.31, 4.53, -2.28); O (-1.14, -5.69, 1.14); O (-1.14, 5.68, -1.18); Zn (-0.02, -4.53, -0.01); Zn (0.02, 4.55, -0.01); O (1.15, -5.67, -1.17); O (1.11, 3.44, -1.15); Zn (2.30, -4.54, -2.30); Zn (2.30, 2.28, 0.02); Zn (2.28, 4.54, -2.26); O (3.40, -3.40, -1.12); O (3.41, 1.15, -1.13); O (3.43, 3.38, 1.11); O (3.40, 5.68, -1.13); Zn (4.55, -2.26, -2.30); Zn (4.55, 0.01, -0.01); Zn (4.55, 4.56, -0.03); O (5.70, -1.18, -1.13)

Relaxed (Å):
Zn -7.06 -2.44 -1.00
O -7.14 -4.18 -1.16
O -7.05 -0.71 -0.77
O -6.83 1.93 -3.04
Zn -5.92 -5.39 -0.86
Zn -6.91 0.59 -1.93
Zn -5.52 3.04 -3.36
O -4.79 -6.71 -0.65
O -4.31 4.24 -3.76
Zn -3.27 -6.75 0.22
Zn -2.57 4.16 -3.65
O -1.79 -6.86 1.13
O -0.83 4.06 -3.56
Zn -0.12 -6.76 0.62
Zn 0.35 5.31 -3.26
O 1.57 -6.75 0.18
O 1.56 6.54 -3.01
Zn 2.70 -5.42 0.06
Zn 5.58 2.85 1.77
Zn 3.03 6.48 -2.06
O 3.88 -4.15 -0.19
O 5.06 1.42 2.63
O 6.11 4.32 0.99
O 4.53 6.56 -1.17
Zn 4.65 -3.07 0.94
Zn 5.28 -0.27 2.26
Zn 5.26 5.40 -0.09
O 5.50 -1.99 2.02